Calculated positions (Å) and forces (kcal/mol/Å, ±0.2), one bond to hydrogen stretched or pressed. Atoms in the order of the SMILES, hydrogens last

molecule                  bond    relaxed length (Å)  length (Å)  force on H, away from its neighbour (kcal/mol/Å)  energy above the relaxed shape (kcal/mol)
NC(=O)c1cc(C(=O)O)n[nH]1  N1–H12  1.004               1.304       -135.5                                            27.5
CC(C)(C)[C@@H](F)CCO      C1–H10  1.088               0.958       148.1                                             8.5

NC(=O)c1cc(C(=O)O)n[nH]1:

{"atoms": ["N", "C", "O", "C", "C", "C", "C", "O", "O", "N", "N", "H", "H", "H", "H", "H"],
 "positions": [[2.897, -0.622, -0.603], [1.925, -1.207, 0.129], [2.076, -2.238, 0.76], [0.614, -0.522, 0.134], [0.086, 0.612, -0.449], [-1.242, 0.641, 0.006], [-2.291, 1.64, -0.299], [-2.103, 2.584, -1.015], [-3.474, 1.409, 0.289], [-1.514, -0.391, 0.808], [-0.379, -1.076, 0.868], [4.069, -1.192, -0.643], [2.74, 0.225, -1.113], [0.554, 1.325, -1.103], [-3.397, 0.6, 0.815], [-0.294, -1.92, 1.409]],
 "forces": [[109.4, -54.7, -2.7], [10.7, -5.2, -0.7], [-2.0, -1.1, 1.6], [-0.2, 1.9, -1.1], [0.3, 0.3, -0.4], [-0.4, 0.1, 0.3], [0.3, 1.1, -0.9], [-0.2, -0.7, 0.7], [0.1, -0.6, 0.3], [0.3, -0.3, -0.1], [-0.1, 0.0, 0.0], [-122.4, 57.9, 5.3], [4.3, 1.4, -2.5], [-0.2, -0.3, 0.3], [-0.1, 0.4, -0.2], [0.2, -0.1, 0.1]]}

CC(C)(C)[C@@H](F)CCO:

{"atoms": ["C", "C", "C", "C", "C", "F", "C", "C", "O", "H", "H", "H", "H", "H", "H", "H", "H", "H", "H", "H", "H", "H", "H", "H"],
 "positions": [[1.07, 1.841, 0.969], [-0.068, 0.974, 0.432], [-1.002, 0.594, 1.58], [-0.835, 1.763, -0.627], [0.542, -0.266, -0.22], [1.327, -0.933, 0.748], [-0.419, -1.277, -0.81], [0.284, -2.491, -1.402], [0.751, -3.399, -0.424], [1.576, 1.376, 1.636], [1.748, 2.134, 0.167], [0.665, 2.749, 1.416], [-1.881, 0.056, 1.225], [-0.488, -0.027, 2.311], [-1.348, 1.497, 2.083], [-0.203, 1.989, -1.489], [-1.172, 2.711, -0.205], [-1.716, 1.226, -0.978], [1.251, 0.055, -0.99], [-0.984, -0.781, -1.6], [-1.127, -1.615, -0.052], [1.105, -2.162, -2.052], [-0.416, -3.053, -2.017], [1.271, -2.896, 0.206]],
 "forces": [[-73.6, 69.1, -98.0], [-1.5, 1.3, -1.8], [0.6, 0.3, -0.4], [-0.7, -0.1, -0.5], [-0.7, -0.3, -0.3], [0.4, 0.6, 0.5], [0.5, 0.4, 0.6], [0.2, -0.3, -0.1], [0.1, 0.0, 0.0], [77.8, -72.7, 102.9], [-1.4, 1.1, -1.4], [-1.1, 1.0, -1.8], [-0.1, -0.2, 0.0], [0.1, -0.3, 0.4], [-0.2, 0.2, 0.1], [-0.2, -0.1, 0.3], [0.2, -0.2, 0.0], [0.1, 0.2, -0.1], [0.0, 0.0, -0.1], [-0.2, 0.1, -0.4], [0.0, 0.0, -0.2], [-0.3, 0.0, 0.3], [0.0, 0.0, -0.1], [0.0, 0.0, 0.0]]}